## Tautomers (calculated, gas phase, 298.15 K, from a machine-learned potential, ±0.5 kcal/mol)

| tautomer A | tautomer B | ΔH (A to B) (kcal/mol) | ΔG (A to B) (kcal/mol) |
| --- | --- | --- | --- |
| NCC1CCC(O)=C(F)C1 | NCC1CCC(=O)C(F)C1 | -6.9 | -6.9 |
| NCC1CC=C(O)C(F)C1 | NCC1CCC(=O)C(F)C1 | -7.7 | -7.7 |
| N=C1CC(CN)CCC1O | NCC1CCC(=O)C(N)C1 | -3.3 | -4.2 |
| NCC1C=C(N)C(O)CC1 | NCC1CCC(=O)C(N)C1 | -9.1 | -9.7 |
| NCC1CCC(O)=C(N)C1 | NCC1CCC(=O)C(N)C1 | -5.7 | -6.1 |
| NCC1CC=C(O)C(N)C1 | NCC1CCC(=O)C(N)C1 | -8.1 | -8.9 |
| NCC1CCC(O)C(=S)C1 | NCC1CCC(=O)C(S)C1 | -7.6 | -8.2 |
| NCC1CCC(O)=C(S)C1 | NCC1CCC(=O)C(S)C1 | -4.6 | -4.8 |
| NCC1CC=C(O)C(S)C1 | NCC1CCC(=O)C(S)C1 | -8.1 | -8.5 |
| NCC1C=C(S)C(O)CC1 | NCC1CCC(=O)C(S)C1 | -11.5 | -11.7 |
| NCC1CC=C(O)CC1 | NCC1CCC(=O)CC1 | -9.4 | -9.6 |
| NCC1=C(O)CCCC1 | NCC1CCCCC1=O | -6.7 | -6.8 |
| NCC1CCCC=C1O | NCC1CCCCC1=O | -8.2 | -8.6 |
| O=C(O)C1CC(CO)CC=C1O | O=C(O)C1CC(CO)CCC1=O | -9.4 | -9.3 |
| O=C(O)C1=C(O)CCC(CO)C1 | O=C(O)C1CC(CO)CCC1=O | 2.8 | 2.4 |
| OCC1CC=C(O)C(=C(O)O)C1 | O=C(O)C1CC(CO)CCC1=O | -25.7 | -25.4 |
| OC1=CCC(Cc2ccccc2)CC1=C(O)O | O=C(O)C1CC(Cc2ccccc2)CCC1=O | -25.6 | -25.2 |
| O=C(O)C1=C(O)CCC(Cc2ccccc2)C1 | O=C(O)C1CC(Cc2ccccc2)CCC1=O | 3.2 | 2.9 |
| O=C(O)C1CC(Cc2ccccc2)CC=C1O | O=C(O)C1CC(Cc2ccccc2)CCC1=O | -8.8 | -8.8 |
| OC1=CCC(O)CC1=C(O)O | O=C(O)C1CC(O)CCC1=O | -25.4 | -25.0 |
| O=C(O)C1CC(O)CC=C1O | O=C(O)C1CC(O)CCC1=O | -9.2 | -9.4 |
| O=C(O)C1=C(O)CCC(O)C1 | O=C(O)C1CC(O)CCC1=O | 2.4 | 2.2 |